# Conformers, calculated (isolated molecules, atoms numbered as in the SMILES, hydrogens last, machine-learned potential, ±0.004 eV)

## N#C[C@@H]1C[C@@H]1/C=C\S

| conformer | shape | relative energy (eV) |
| --- | --- | --- |
| 1 | C4-C5-C6-C7 137°; C6-C7-S8-H15 158° | 0.000 |
| 2 | C4-C5-C6-C7 76°; C6-C7-S8-H15 179° | 0.036 |
| 3 | C4-C5-C6-C7 76°; C6-C7-S8-H15 -2° | 0.041 |
| 4 | C4-C5-C6-C7 -161°; C6-C7-S8-H15 13° | 0.058 |

## N#C[C@@H]1C[C@H]1/C=C\S

| conformer | shape | relative energy (eV) |
| --- | --- | --- |
| 1 | C4-C5-C6-C7 140°; C6-C7-S8-H15 3° | 0.000 |
| 2 | C4-C5-C6-C7 132°; C6-C7-S8-H15 -177° | 0.017 |
| 3 | C4-C5-C6-C7 -56°; C6-C7-S8-H15 180° | 0.024 |
| 4 | C4-C5-C6-C7 -64°; C6-C7-S8-H15 -3° | 0.028 |
| 5 | C4-C5-C6-C7 31°; C6-C7-S8-H15 166° | 0.093 |

## N#C/C=C\[C@@H]1C[C@H]1Cl

| conformer | shape | relative energy (eV) |
| --- | --- | --- |
| 1 | C3-C4-C5-C6 34° | 0.000 |
| 2 | C3-C4-C5-C6 -30° | 0.011 |
| 3 | C3-C4-C5-C6 100° | 0.035 |